Calculated geometry (gas phase, Å, at the energy minimum):

26
C9H16O
H 0.29 0.81 3.57
C 0.16 0.83 2.49
C 1.00 -1.48 -1.79
H -2.40 1.23 0.37
C 0.92 -2.06 -3.19
C -0.68 -0.24 0.51
O 0.35 -0.23 -1.79
H -0.85 -1.08 2.49
H 0.53 -2.16 -1.07
H 1.08 1.25 2.06
H 0.21 2.56 -0.23
H 0.79 -1.17 1.84
C -0.39 1.69 -0.49
H -1.90 1.43 2.68
H 1.36 0.38 -0.11
H -0.12 -2.21 -3.47
H -0.88 2.73 2.08
H 2.05 -1.35 -1.49
H -0.89 1.87 -1.44
C -1.05 1.65 2.04
H 1.44 -3.01 -3.24
C -0.10 -0.55 1.89
H 1.37 -1.37 -3.90
C 0.34 0.35 -0.50
C -1.35 1.17 0.62
H -1.28 -1.04 0.08
SMILES: CCO[C@H]1C[C@@H]2CCC[C@@H]21